Enthalpies of isomers, calculated (isolated molecules, 298.15 K)

C10H11F3N2O2S2 (±1.2 kJ/mol)

| isomer | relative enthalpy (kJ/mol) |
| --- | --- |
| O=S(=O)(N[C@H]1CN[C@H](C(F)(F)F)S1)c1ccccc1 | 0 |
| O=S(=O)(N[C@H]1CN[C@@H](C(F)(F)F)S1)c1ccccc1 | 3 |

C7H14NOPS (±0.9 kJ/mol)

| isomer | relative enthalpy (kJ/mol) |
| --- | --- |
| CP(C)[C@H]1CSC[C@@H]1/C=N/O | 0 |
| CP(C)[C@H]1CSC[C@H]1/C=N\O | 4 |
| CP(C)[C@H]1CSC[C@@H]1/C=N\O | 4 |
| CP(C)[C@H]1CSC[C@H]1/C=N/O | 1 |

C16H25N3O3S (±1.4 kJ/mol)

| isomer | relative enthalpy (kJ/mol) |
| --- | --- |
| C[C@H]1CC[C@H]2CCNC[C@H]2C[C@@H]1S(=O)(=O)c1cccn1C(N)=O | 32 |
| C[C@H]1CC[C@@H]2CCNC[C@H]2C[C@H]1S(=O)(=O)c1cccn1C(N)=O | 6 |
| C[C@H]1CC[C@H]2CCNC[C@@H]2C[C@@H]1S(=O)(=O)c1cccn1C(N)=O | 0 |
| C[C@H]1CC[C@H]2CCNC[C@@H]2C[C@H]1S(=O)(=O)c1cccn1C(N)=O | 0 |

C17H21N3O2 (±1.3 kJ/mol)

| isomer | relative enthalpy (kJ/mol) |
| --- | --- |
| C#COCn1cc([C@H](C)[C@H]2[C@H]3COC[C@H]3CC[C@H]2C#N)cn1 | 0 |
| C#COCn1cc([C@H](C)[C@H]2[C@H]3COC[C@@H]3CC[C@H]2C#N)cn1 | 28 |
| C#COCn1cc([C@H](C)[C@H]2[C@H]3COC[C@@H]3CC[C@@H]2C#N)cn1 | 20 |
| C#COCn1cc([C@H](C)[C@H]2[C@H]3COC[C@H]3CC[C@@H]2C#N)cn1 | 6 |

C4HN3O2S (±1.9 kJ/mol)

| isomer | relative enthalpy (kJ/mol) |
| --- | --- |
| N#Cc1nc([N+](=O)[O-])cs1 | 244 |
| C#Cc1nnc([N+](=O)[O-])s1 | 455 |
| N#Cc1nnsc1C(=O)O | 0 |
| N#Cc1csc([N+](=O)[O-])n1 | 245 |

C11H13NO2 (±3 kJ/mol)

| isomer | relative enthalpy (kJ/mol) |
| --- | --- |
| COC/C=C/[C@H](C=O)c1ccncc1 | 51 |
| O=C[C@H](/C=C\CCO)c1ccncc1 | 0 |
| CO/C=C/[C@H](C=O)c1ccc(N)cc1 | 1 |

C8H9OP (±0.8 kJ/mol)

| isomer | relative enthalpy (kJ/mol) |
| --- | --- |
| P/C=C\Oc1ccccc1 | 3 |
| P/C=C/Oc1ccccc1 | 0 |

C9H11NO2 (±0.9 kJ/mol)

| isomer | relative enthalpy (kJ/mol) |
| --- | --- |
| OCC/C(O)=C\c1ccncc1 | 11 |
| OCC/C(O)=C/c1ccncc1 | 0 |